Electron affinities of radicals (computed, isolated molecules, 298.15 K, ±0.4 kcal/mol):

radical: anion; electron affinity (kcal/mol)
[NH]c1cc(N)on1: [NH-]c1cc(N)on1; 41.7
[NH]c1cc(N)no1: [NH-]c1cc(N)no1; 46.4
[NH]c1cc(S)no1: [NH-]c1cc(S)no1; 53.5
[NH]c1cc(F)no1: [NH-]c1cc(F)no1; 56.2
Nc1cc([S])no1: Nc1cc([S-])no1; 60.6
[O]C(=O)c1cc(C(F)(F)F)no1: O=C([O-])c1cc(C(F)(F)F)no1; 103.2